Acidities, calculated (isolated molecules, 298.15 K, ±0.03 eV)

N#Cc1cccc(S(=O)(=O)NCO)c1

ion formed: atom; deprotonation enthalpy (eV)
N#Cc1cccc(S(=O)(=O)[N-]CO)c1: N; 14.306

N#Cc1cccc(S(=O)(=O)NCS)c1

N#Cc1cccc(S(=O)(=O)NC[S-])c1: S; 14.193
N#Cc1cccc(S(=O)(=O)[N-]CS)c1: N; 14.203

N#Cc1cccc(S(=O)(=O)NC[N+](=O)[O-])c1

N#Cc1cccc(S(=O)(=O)[N-]C[N+](=O)[O-])c1: N; 13.903
N#Cc1cccc(S(=O)(=O)N[CH-][N+](=O)[O-])c1: C; 14.422

NC(=O)CNS(=O)(=O)c1cccc(C(=O)O)c1

NC(=O)CNS(=O)(=O)c1cccc(C(=O)[O-])c1: O; 13.806
NC(=O)C[N-]S(=O)(=O)c1cccc(C(=O)O)c1: N; 14.245
NC(=O)[CH-]NS(=O)(=O)c1cccc(C(=O)O)c1: C; 14.614
[NH-]C(=O)CNS(=O)(=O)c1cccc(C(=O)O)c1: N; 14.677

NC(=O)CNS(=O)(=O)c1cccc(C=O)c1

NC(=O)C[N-]S(=O)(=O)c1cccc(C=O)c1: N; 14.252
[NH-]C(=O)CNS(=O)(=O)c1cccc(C=O)c1: N; 14.757
NC(=O)[CH-]NS(=O)(=O)c1cccc(C=O)c1: C; 15.068

NC(=O)CNS(=O)(=O)c1cccc(CO)c1

NC(=O)C[N-]S(=O)(=O)c1cccc(CO)c1: N; 14.493
[NH-]C(=O)CNS(=O)(=O)c1cccc(CO)c1: N; 14.650
NC(=O)[CH-]NS(=O)(=O)c1cccc(CO)c1: C; 14.995

NC(=O)CNS(=O)(=O)c1cccc(Cl)c1

NC(=O)C[N-]S(=O)(=O)c1cccc(Cl)c1: N; 14.258
[NH-]C(=O)CNS(=O)(=O)c1cccc(Cl)c1: N; 14.672
NC(=O)[CH-]NS(=O)(=O)c1cccc(Cl)c1: C; 15.225

NC(=O)CNS(=O)(=O)c1cccc(O)c1

NC(=O)CNS(=O)(=O)c1cccc([O-])c1: O; 14.239
NC(=O)C[N-]S(=O)(=O)c1cccc(O)c1: N; 14.360
[NH-]C(=O)CNS(=O)(=O)c1cccc(O)c1: N; 14.905
NC(=O)[CH-]NS(=O)(=O)c1cccc(O)c1: C; 15.277